# Conformers, calculated (isolated molecules, atoms numbered as in the SMILES, hydrogens last, from a machine-learned potential, ±0.1 kcal/mol)

## NN[C@H]1C[C@H](O)CCc2ccc([N+](=O)[O-])cc21

conformer	shape	relative energy (kcal/mol)
1	H18-N1-N2-C3 -30°; N1-N2-C3-C4 160°; C4-C5-O6-H25 172°; C11-C12-N13-O14 -176°	0.00
2	H18-N1-N2-C3 85°; N1-N2-C3-C4 67°; C4-C5-O6-H25 52°; C11-C12-N13-O14 177°	0.29
3	H18-N1-N2-C3 -87°; N1-N2-C3-C4 72°; C4-C5-O6-H25 52°; C11-C12-N13-O14 0°	0.66
4	H18-N1-N2-C3 86°; N1-N2-C3-C4 63°; C4-C5-O6-H25 55°; C11-C12-N13-O14 -178°	1.39
5	H18-N1-N2-C3 -33°; N1-N2-C3-C4 163°; C4-C5-O6-H25 -60°; C11-C12-N13-O14 178°	2.27

## C=C(/C=C/N(C)C)[N+](=O)[O-]

conformer	shape	relative energy (kcal/mol)
1	C1-C2-C3-C4 -32°; C3-C4-N5-C6 6°; C1-C2-N8-O9 -172°	0.00
2	C1-C2-C3-C4 -177°; C3-C4-N5-C6 -156°; C1-C2-N8-O9 37°	1.05

## CC(=O)N[C@H]1CCc2cnccc2[C@H](C(F)(F)F)[C@H]1C#N

conformer	shape	relative energy (kcal/mol)
1	C1-C2-N4-C5 178°; C2-N4-C5-C6 160°; C13-C14-C15-F16 175°	0.00
2	C1-C2-N4-C5 176°; C2-N4-C5-C6 161°; C13-C14-C15-F16 -65°	0.14
3	C1-C2-N4-C5 174°; C2-N4-C5-C6 165°; C13-C14-C15-F16 -58°	3.16
4	C1-C2-N4-C5 177°; C2-N4-C5-C6 163°; C13-C14-C15-F16 63°	3.26

## CC(=O)N[C@H]1CCc2cnccc2[C@H](C(F)(F)F)[C@@H]1C#N

conformer	shape	relative energy (kcal/mol)
1	C1-C2-N4-C5 -169°; C2-N4-C5-C6 -70°; C13-C14-C15-F16 61°	0.00
2	C1-C2-N4-C5 179°; C2-N4-C5-C6 170°; C13-C14-C15-F16 179°	1.14
3	C1-C2-N4-C5 171°; C2-N4-C5-C6 81°; C13-C14-C15-F16 -177°	1.48
4	C1-C2-N4-C5 -170°; C2-N4-C5-C6 -70°; C13-C14-C15-F16 -174°	1.69
5	C1-C2-N4-C5 -175°; C2-N4-C5-C6 164°; C13-C14-C15-F16 179°	2.49